Bonds broken and formed, computed (gas phase, 298.15 K, bond dissociation enthalpies in kcal/mol, from a machine-learned potential, ±0.5 kcal/mol)

CCc1ccc(Br)o1 + hydrogen ([H][H]) -> Cc1ccc(Br)o1 + methane (C); broken C-C in CCc1ccc(Br)o1 74.5, H-H in hydrogen ([H][H]) 104.1; formed C-H in Cc1ccc(Br)o1 86.7, C-H in methane (C) 104.7; ΔH 178.6 - 191.4 = -12.8 kcal/mol

C=CCC=NCC1CC1 + hydrogen peroxide (OO) -> C=CCC=NO + hydroxymethylcyclopropane (OCC1CC1); broken N-C in C=CCC=NCC1CC1 72.7, O-O in hydrogen peroxide (OO) 50.1; formed N-O in C=CCC=NO 61.7, C-O in hydroxymethylcyclopropane (OCC1CC1) 91.9; ΔH 122.8 - 153.6 = -30.8 kcal/mol

OC(O)CCl + hydrogen peroxide (OO) -> water (O) + OC(O)(O)CCl; broken H-C in OC(O)CCl 94.0, O-O in hydrogen peroxide (OO) 50.1; formed H-O in water (O) 118.6, C-O in OC(O)(O)CCl 101.4; ΔH 144.1 - 220.0 = -75.9 kcal/mol

SN1CCC(Br)CC1 + methane (C) -> CC1CCN(S)CC1 + hydrogen bromide (Br); broken C-Br in SN1CCC(Br)CC1 71.7, C-H in methane (C) 104.7; formed C-C in CC1CCN(S)CC1 85.0, Br-H in hydrogen bromide (Br) 87.2; ΔH 176.4 - 172.2 = 4.2 kcal/mol